Electron affinities of radicals, computed (gas phase, 298.15 K, ±0.5 kcal/mol)

{"radical": "[CH2]C(=O)Nc1cc(F)nc(CN)c1", "anion": "[CH2-]C(=O)Nc1cc(F)nc(CN)c1", "electron_affinity_kcal_per_mol": 56.0}
{"radical": "CC(=O)[N]c1cc(F)nc(CN)c1", "anion": "CC(=O)[N-]c1cc(F)nc(CN)c1", "electron_affinity_kcal_per_mol": 79.5}
{"radical": "CC(=O)Nc1cc(F)nc(C[NH])c1", "anion": "CC(=O)Nc1cc(F)nc(C[NH-])c1", "electron_affinity_kcal_per_mol": 31.4}
{"radical": "[C]#CC1CN1C=O", "anion": "[C-]#CC1CN1C=O", "electron_affinity_kcal_per_mol": 81.0}
{"radical": "FC(F)(F)CC#CC[S]", "anion": "FC(F)(F)CC#CC[S-]", "electron_affinity_kcal_per_mol": 56.2}
{"radical": "CC(C)c1cc2cccc([NH])c2[nH]1", "anion": "CC(C)c1cc2cccc([NH-])c2[nH]1", "electron_affinity_kcal_per_mol": 35.6}
{"radical": "CC(C)C1=Cc2cccc(N)c2[N]1", "anion": "CC(C)c1cc2cccc(N)c2[n-]1", "electron_affinity_kcal_per_mol": 53.5}
{"radical": "CSN1CC[C](C(=O)O)C1", "anion": "CSN1CC[C-](C(=O)O)C1", "electron_affinity_kcal_per_mol": 38.8}
{"radical": "CSN1CCC(C([O])=O)C1", "anion": "CSN1CCC(C(=O)[O-])C1", "electron_affinity_kcal_per_mol": 82.5}
{"radical": "CO[CH]C(=O)C=CCCN", "anion": "CO[CH-]C(=O)C=CCCN", "electron_affinity_kcal_per_mol": 40.0}
{"radical": "COCC(=O)C=CCC[NH]", "anion": "COCC(=O)C=CCC[NH-]", "electron_affinity_kcal_per_mol": 29.5}